## Vibrations, calculated (gas phase, harmonic)

### N#CCCC([SiH3])=C=O, C5H7NOSi

Vibrational wavenumbers, cm⁻¹: 27, 61, 114, 134, 138, 182, 246, 361, 379, 543, 557, 575, 639, 688, 696, 824, 921, 944, 949, 982, 986, 1038, 1116, 1224, 1250, 1341, 1369, 1384, 1479, 1497, 2174, 2240, 2249, 2276, 2298, 3053, 3063, 3102, 3115
Zero-point energy: 276.4 kJ/mol
Entropy at 298.15 K (vibrations below 60 cm^-1 counted as 60): 407.4 J/(mol K)
Rotational constants (GHz): 2.077, 1.237, 0.932

### N#Cc1ccc(C(=C=O)CC(F)(F)F)cc1, C11H6F3NO

Vibrational wavenumbers, cm⁻¹: 23, 46, 56, 63, 96, 118, 149, 206, 216, 292, 325, 368, 401, 406, 439, 474, 538, 539, 542, 550, 560, 608, 656, 665, 732, 746, 805, 842, 843, 853, 911, 971, 984, 1029, 1042, 1140, 1144, 1186, 1205, 1237, 1282, 1292, 1304, 1312, 1347, 1395, 1408, 1456, 1479, 1553, 1604, 1658, 2179, 2280, 3080, 3133, 3172, 3205, 3210, 3221
Zero-point energy: 386.2 kJ/mol
Entropy at 298.15 K (vibrations below 60 cm^-1 counted as 60): 500.4 J/(mol K)
Rotational constants (GHz): 1.021, 0.275, 0.229